Bond dissociation enthalpy by substituent, calculated (gas phase, 298.15 K, ±2 kJ/mol):

substituent: molecule | product | bond dissociation enthalpy (kJ/mol)
vinyl: C=CC1CC(=O)N(NC(C)=O)C1 | C=C[C]1CC(=O)N(NC(C)=O)C1 + [H] | 350.0
phenyl: CC(=O)NN1CC(c2ccccc2)CC1=O | CC(=O)NN1C[C](c2ccccc2)CC1=O + [H] | 359.1
ethynyl: C#CC1CC(=O)N(NC(C)=O)C1 | C#C[C]1CC(=O)N(NC(C)=O)C1 + [H] | 363.4
formyl: CC(=O)NN1CC(C=O)CC1=O | CC(=O)NN1C[C](C=O)CC1=O + [H] | 369.6
acetyl: CC(=O)NN1CC(C(C)=O)CC1=O | CC(=O)NN1C[C](C(C)=O)CC1=O + [H] | 369.7
cyano: CC(=O)NN1CC(C#N)CC1=O | CC(=O)NN1C[C](C#N)CC1=O + [H] | 377.2
carboxy: CC(=O)NN1CC(C(=O)O)CC1=O | CC(=O)NN1C[C](C(=O)O)CC1=O + [H] | 379.3
methoxycarbonyl: COC(=O)C1CC(=O)N(NC(C)=O)C1 | COC(=O)[C]1CC(=O)N(NC(C)=O)C1 + [H] | 380.0
dimethylamino: CC(=O)NN1CC(N(C)C)CC1=O | CC(=O)NN1C[C](N(C)C)CC1=O + [H] | 382.3
methylthio: CSC1CC(=O)N(NC(C)=O)C1 | CS[C]1CC(=O)N(NC(C)=O)C1 + [H] | 385.1
mercapto: CC(=O)NN1CC(S)CC1=O | CC(=O)NN1C[C](S)CC1=O + [H] | 388.8
amino: CC(=O)NN1CC(N)CC1=O | CC(=O)NN1C[C](N)CC1=O + [H] | 389.5
acetamido: CC(=O)NC1CC(=O)N(NC(C)=O)C1 | CC(=O)N[C]1CC(=O)N(NC(C)=O)C1 + [H] | 392.6
carbamoyl: CC(=O)NN1CC(C(N)=O)CC1=O | CC(=O)NN1C[C](C(N)=O)CC1=O + [H] | 395.1
nitro: CC(=O)NN1CC([N+](=O)[O-])CC1=O | CC(=O)NN1C[C]([N+](=O)[O-])CC1=O + [H] | 396.2
cyclopropyl: CC(=O)NN1CC(C2CC2)CC1=O | CC(=O)NN1C[C](C2CC2)CC1=O + [H] | 399.3
methoxy: COC1CC(=O)N(NC(C)=O)C1 | CO[C]1CC(=O)N(NC(C)=O)C1 + [H] | 400.5
hydroxy: CC(=O)NN1CC(O)CC1=O | CC(=O)NN1C[C](O)CC1=O + [H] | 401.0
tert-butyl: CC(=O)NN1CC(C(C)(C)C)CC1=O | CC(=O)NN1C[C](C(C)(C)C)CC1=O + [H] | 403.2
methyl: CC(=O)NN1CC(C)CC1=O | C[C]1CC(=O)N(NC(C)=O)C1 + [H] | 404.6
chloro: CC(=O)NN1CC(Cl)CC1=O | CC(=O)NN1C[C](Cl)CC1=O + [H] | 405.1
ethyl: CCC1CC(=O)N(NC(C)=O)C1 | CC[C]1CC(=O)N(NC(C)=O)C1 + [H] | 406.3
aminomethyl: CC(=O)NN1CC(CN)CC1=O | CC(=O)NN1C[C](CN)CC1=O + [H] | 407.2
isopropyl: CC(=O)NN1CC(C(C)C)CC1=O | CC(=O)NN1C[C](C(C)C)CC1=O + [H] | 408.2
bromo: CC(=O)NN1CC(Br)CC1=O | CC(=O)NN1C[C](Br)CC1=O + [H] | 409.1
H: CC(=O)NN1CCCC1=O | CC(=O)NN1C[CH]CC1=O + [H] | 413.3
methylsulfonyl: CC(=O)NN1CC(S(C)(=O)=O)CC1=O | CC(=O)NN1C[C](S(C)(=O)=O)CC1=O + [H] | 413.9
trifluoromethyl: CC(=O)NN1CC(C(F)(F)F)CC1=O | CC(=O)NN1C[C](C(F)(F)F)CC1=O + [H] | 416.8
acetoxy: CC(=O)NN1CC(OC(C)=O)CC1=O | CC(=O)NN1C[C](OC(C)=O)CC1=O + [H] | 416.9
hydroxymethyl: CC(=O)NN1CC(CO)CC1=O | CC(=O)NN1C[C](CO)CC1=O + [H] | 421.5
fluoro: CC(=O)NN1CC(F)CC1=O | CC(=O)NN1C[C](F)CC1=O + [H] | 422.4

dimethylamino: CN(C)c1csc(N(C)C)n1 | CN(C)c1[c]sc(N(C)C)n1 + [H] | 446.2
amino: CN(C)c1csc(N)n1 | CN(C)c1[c]sc(N)n1 + [H] | 448.2
mercapto: CN(C)c1csc(S)n1 | CN(C)c1[c]sc(S)n1 + [H] | 453.9
methylthio: CSc1nc(N(C)C)cs1 | CSc1nc(N(C)C)[c]s1 + [H] | 454.1
methoxy: COc1nc(N(C)C)cs1 | COc1nc(N(C)C)[c]s1 + [H] | 455.2
hydroxy: CN(C)c1csc(O)n1 | CN(C)c1[c]sc(O)n1 + [H] | 457.0
bromo: CN(C)c1csc(Br)n1 | CN(C)c1[c]sc(Br)n1 + [H] | 460.2
chloro: CN(C)c1csc(Cl)n1 | CN(C)c1[c]sc(Cl)n1 + [H] | 460.3
fluoro: CN(C)c1csc(F)n1 | CN(C)c1[c]sc(F)n1 + [H] | 460.7
vinyl: C=Cc1nc(N(C)C)cs1 | C=Cc1nc(N(C)C)[c]s1 + [H] | 461.2
phenyl: CN(C)c1csc(-c2ccccc2)n1 | CN(C)c1[c]sc(-c2ccccc2)n1 + [H] | 461.6
ethynyl: C#Cc1nc(N(C)C)cs1 | C#Cc1nc(N(C)C)[c]s1 + [H] | 461.7
acetamido: CC(=O)Nc1nc(N(C)C)cs1 | CC(=O)Nc1nc(N(C)C)[c]s1 + [H] | 462.7
cyclopropyl: CN(C)c1csc(C2CC2)n1 | CN(C)c1[c]sc(C2CC2)n1 + [H] | 463.2
acetoxy: CC(=O)Oc1nc(N(C)C)cs1 | CC(=O)Oc1nc(N(C)C)[c]s1 + [H] | 463.5
cyano: CN(C)c1csc(C#N)n1 | CN(C)c1[c]sc(C#N)n1 + [H] | 464.6
methyl: Cc1nc(N(C)C)cs1 | Cc1nc(N(C)C)[c]s1 + [H] | 464.7
hydroxymethyl: CN(C)c1csc(CO)n1 | CN(C)c1[c]sc(CO)n1 + [H] | 465.5
benzyl: CN(C)c1csc(Cc2ccccc2)n1 | CN(C)c1[c]sc(Cc2ccccc2)n1 + [H] | 466.2
ethyl: CCc1nc(N(C)C)cs1 | CCc1nc(N(C)C)[c]s1 + [H] | 466.2
isopropyl: CC(C)c1nc(N(C)C)cs1 | CC(C)c1nc(N(C)C)[c]s1 + [H] | 466.8
tert-butyl: CN(C)c1csc(C(C)(C)C)n1 | CN(C)c1[c]sc(C(C)(C)C)n1 + [H] | 467.2
aminomethyl: CN(C)c1csc(CN)n1 | CN(C)c1[c]sc(CN)n1 + [H] | 467.5
trifluoromethyl: CN(C)c1csc(C(F)(F)F)n1 | CN(C)c1[c]sc(C(F)(F)F)n1 + [H] | 470.1
methoxycarbonyl: COC(=O)c1nc(N(C)C)cs1 | COC(=O)c1nc(N(C)C)[c]s1 + [H] | 472.1
methylsulfonyl: CN(C)c1csc(S(C)(=O)=O)n1 | CN(C)c1[c]sc(S(C)(=O)=O)n1 + [H] | 472.7
formyl: CN(C)c1csc(C=O)n1 | CN(C)c1[c]sc(C=O)n1 + [H] | 472.9
carboxy: CN(C)c1csc(C(=O)O)n1 | CN(C)c1[c]sc(C(=O)O)n1 + [H] | 476.6
acetyl: CC(=O)c1nc(N(C)C)cs1 | CC(=O)c1nc(N(C)C)[c]s1 + [H] | 494.7
nitro: CN(C)c1csc([N+](=O)[O-])n1 | CN(C)c1[c]sc([N+](=O)[O-])n1 + [H] | 495.2
carbamoyl: CN(C)c1csc(C(N)=O)n1 | CN(C)c1[c]sc(C(N)=O)n1 + [H] | 496.1
H: CN(C)c1cscn1 | CN(C)c1[c]scn1 + [H] | 497.0